Conformers, calculated (isolated molecules, atoms numbered as in the SMILES, hydrogens last, ±0.1 kcal/mol)

**C=CCCON=O**

{"conformer": "1", "shape": "C1-C2-C3-C4 -114°; C2-C3-C4-O5 -174°; C3-C4-O5-N6 -92°; C4-O5-N6-O7 178°", "relative_energy_kcal_per_mol": 0.00}
{"conformer": "2", "shape": "C1-C2-C3-C4 -116°; C2-C3-C4-O5 -180°; C3-C4-O5-N6 93°; C4-O5-N6-O7 -178°", "relative_energy_kcal_per_mol": 0.01}
{"conformer": "3", "shape": "C1-C2-C3-C4 -122°; C2-C3-C4-O5 -61°; C3-C4-O5-N6 -95°; C4-O5-N6-O7 177°", "relative_energy_kcal_per_mol": 0.14}
{"conformer": "4", "shape": "C1-C2-C3-C4 -117°; C2-C3-C4-O5 62°; C3-C4-O5-N6 92°; C4-O5-N6-O7 -178°", "relative_energy_kcal_per_mol": 0.43}
{"conformer": "5", "shape": "C1-C2-C3-C4 -116°; C2-C3-C4-O5 -177°; C3-C4-O5-N6 178°; C4-O5-N6-O7 180°", "relative_energy_kcal_per_mol": 0.67}

**COC(=O)CON=O**

{"conformer": "1", "shape": "C1-O2-C3-O4 1°; O2-C3-C5-O6 -170°; C3-C5-O6-N7 -80°; C5-O6-N7-O8 176°", "relative_energy_kcal_per_mol": 0.00}
{"conformer": "2", "shape": "C1-O2-C3-O4 0°; O2-C3-C5-O6 17°; C3-C5-O6-N7 -90°; C5-O6-N7-O8 176°", "relative_energy_kcal_per_mol": 0.49}

**Cc1ccc(CON=O)cc1**

{"conformer": "1", "shape": "C4-C5-C6-O7 99°; C5-C6-O7-N8 99°; C6-O7-N8-O9 -178°", "relative_energy_kcal_per_mol": 0.00}
{"conformer": "2", "shape": "C4-C5-C6-O7 -106°; C5-C6-O7-N8 92°; C6-O7-N8-O9 -177°", "relative_energy_kcal_per_mol": 0.07}
{"conformer": "3", "shape": "C4-C5-C6-O7 113°; C5-C6-O7-N8 -88°; C6-O7-N8-O9 177°", "relative_energy_kcal_per_mol": 0.11}
{"conformer": "4", "shape": "C4-C5-C6-O7 -91°; C5-C6-O7-N8 177°; C6-O7-N8-O9 180°", "relative_energy_kcal_per_mol": 0.82}

**N#CCCON=O**

{"conformer": "1", "shape": "C2-C3-C4-O5 177°; C3-C4-O5-N6 96°; C4-O5-N6-O7 -178°", "relative_energy_kcal_per_mol": 0.00}
{"conformer": "2", "shape": "C2-C3-C4-O5 -66°; C3-C4-O5-N6 108°; C4-O5-N6-O7 -177°", "relative_energy_kcal_per_mol": 0.05}
{"conformer": "3", "shape": "C2-C3-C4-O5 -62°; C3-C4-O5-N6 -93°; C4-O5-N6-O7 179°", "relative_energy_kcal_per_mol": 0.71}
{"conformer": "4", "shape": "C2-C3-C4-O5 180°; C3-C4-O5-N6 179°; C4-O5-N6-O7 180°", "relative_energy_kcal_per_mol": 0.82}

**N#Cc1ccc(CON=O)cc1**

{"conformer": "1", "shape": "C5-C6-C7-O8 -66°; C6-C7-O8-N9 -90°; C7-O8-N9-O10 177°", "relative_energy_kcal_per_mol": 0.00}
{"conformer": "2", "shape": "C5-C6-C7-O8 -89°; C6-C7-O8-N9 180°; C7-O8-N9-O10 -180°", "relative_energy_kcal_per_mol": 0.84}

**Nc1ccc(CON=O)cc1**

{"conformer": "1", "shape": "H12-N1-C2-C3 26°; C4-C5-C6-O7 -100°; C5-C6-O7-N8 -99°; C6-O7-N8-O9 178°", "relative_energy_kcal_per_mol": 0.00}
{"conformer": "2", "shape": "H12-N1-C2-C3 -157°; C4-C5-C6-O7 -92°; C5-C6-O7-N8 -95°; C6-O7-N8-O9 177°", "relative_energy_kcal_per_mol": 0.07}
{"conformer": "3", "shape": "H12-N1-C2-C3 -26°; C4-C5-C6-O7 90°; C5-C6-O7-N8 -179°; C6-O7-N8-O9 -180°", "relative_energy_kcal_per_mol": 0.76}